## Conformers, calculated (gas phase, atoms numbered as in the SMILES, hydrogens last, ±0.1 kcal/mol)

### CC(=O)N[C@@]12C[C@](CN)(CCc3cccnc3)O[C@@H]1CC[C@H]2C=O

conformer: shape | energy above the lowest (kcal/mol)
1: C1-C2-N4-C5 172°; C2-N4-C5-C6 73°; C6-C7-C8-N9 178°; C7-C8-N9-H33 -173°; C6-C7-C10-C11 69° | 0.00
2: C1-C2-N4-C5 -169°; C2-N4-C5-C6 67°; C6-C7-C8-N9 76°; C7-C8-N9-H33 -178°; C6-C7-C10-C11 74°; hydrogen bond N4-H···N9 2.10 Å | 0.15
3: C1-C2-N4-C5 169°; C2-N4-C5-C6 74°; C6-C7-C8-N9 -68°; C7-C8-N9-H33 61°; C6-C7-C10-C11 -177° | 1.07
4: C1-C2-N4-C5 173°; C2-N4-C5-C6 73°; C6-C7-C8-N9 -67°; C7-C8-N9-H33 -81°; C6-C7-C10-C11 -62° | 1.19
5: C1-C2-N4-C5 168°; C2-N4-C5-C6 75°; C6-C7-C8-N9 166°; C7-C8-N9-H33 72°; C6-C7-C10-C11 -61° | 1.98

### N#CC1CCSCC1

1: C2 on C3 equatorial | 0.00
2: differs in other angles | 5.15

### FC(F)(F)O/N=C/c1nnsn1

1: F1-C2-O5-N6 61°; C2-O5-N6-C7 -180°; N6-C7-C8-N9 -180° | 0.00
2: F1-C2-O5-N6 61°; C2-O5-N6-C7 180°; N6-C7-C8-N9 0° | 0.30

### C=C(C)CC(OC)(OC)c1ccc(F)cc1

1: C1-C2-C4-C5 107°; C2-C4-C5-O6 65°; C4-C5-O6-C7 60°; C4-C5-O8-C9 -179°; C4-C5-C10-C11 -70° | 0.00
2: C1-C2-C4-C5 -120°; C2-C4-C5-O6 170°; C4-C5-O6-C7 180°; C4-C5-O8-C9 58°; C4-C5-C10-C11 -61° | 0.49
3: C1-C2-C4-C5 -103°; C2-C4-C5-O6 -66°; C4-C5-O6-C7 -173°; C4-C5-O8-C9 56°; C4-C5-C10-C11 91° | 0.73
4: C1-C2-C4-C5 118°; C2-C4-C5-O6 57°; C4-C5-O6-C7 179°; C4-C5-O8-C9 67°; C4-C5-C10-C11 -74° | 2.92

### O=C(Nc1ccccn1)c1cccc(S(=O)(=O)c2cncnc2)c1

1: O1-C2-N3-C4 0°; C2-N3-C4-C5 -7°; O1-C2-C10-C11 -24°; C13-C14-S15-O16 -25°; C14-S15-C18-C19 -90° | 0.00
2: O1-C2-N3-C4 3°; C2-N3-C4-C5 1°; O1-C2-C10-C11 21°; C13-C14-S15-O16 153°; C14-S15-C18-C19 -92° | 0.04
3: O1-C2-N3-C4 -1°; C2-N3-C4-C5 -2°; O1-C2-C10-C11 156°; C13-C14-S15-O16 155°; C14-S15-C18-C19 92° | 0.37
4: O1-C2-N3-C4 1°; C2-N3-C4-C5 6°; O1-C2-C10-C11 -156°; C13-C14-S15-O16 23°; C14-S15-C18-C19 94° | 0.60

### CC(=O)c1cc(N)no1

1: C1-C2-C4-C5 -179°; C5-C6-N7-H14 -38° | 0.00
2: C1-C2-C4-C5 0°; C5-C6-N7-H14 40° | 2.51